**Geometry and vibrations of O=S(=O)(CCl)NCCc1ccccc1, C9H12ClNO2S (computed, isolated molecules, Å, at the energy minimum)**

26
C9H12ClNO2S
C -1.1583 1.9026 -1.3456
C 1.4530 0.0317 -0.7542
C 2.9712 -1.8659 2.0345
O 0.4381 -2.1326 2.1296
Cl 4.3266 -1.3565 1.0301
H 0.4326 0.1362 -2.6285
H 0.4698 0.0945 1.1105
H 0.0047 -1.2669 -1.6516
H -3.6778 0.0923 0.9451
C -1.9022 -0.0957 -0.2426
C -0.9832 0.5440 -1.0750
H -2.3526 3.6543 -1.0276
C -2.2276 2.6045 -0.8023
C -3.1388 1.9560 0.0258
H -1.7781 -1.1487 -0.0223
H 3.1366 -2.8839 2.3757
O 1.6009 -2.7239 0.0017
H -0.4543 2.4114 -1.9926
S 1.4313 -1.8755 1.1352
C 0.2092 -0.1973 -1.6136
H 2.2908 -0.5462 -1.1351
H 2.8631 -1.1831 2.8705
C -2.9739 0.6045 0.3045
H 1.7343 1.0846 -0.7663
N 1.2574 -0.3400 0.6480
H -3.9728 2.4997 0.4460

Vibrational wavenumbers, cm⁻¹: 25, 34, 38, 65, 103, 122, 156, 227, 271, 308, 319, 358, 391, 412, 459, 461, 500, 539, 577, 593, 628, 714, 735, 765, 776, 807, 844, 864, 889, 928, 948, 984, 992, 1008, 1019, 1044, 1050, 1108, 1123, 1153, 1173, 1188, 1201, 1210, 1234, 1261, 1274, 1332, 1361, 1373, 1390, 1399, 1441, 1465, 1487, 1491, 1496, 1534, 1632, 1654, 3051, 3065, 3102, 3109, 3139, 3166, 3173, 3183, 3187, 3197, 3208, 3561
Zero-point energy: 128.8 kcal/mol
Entropy at 298.15 K (vibrations below 60 cm^-1 counted as 60): 493.8 J/(mol K)
Rotational constants (GHz): 1.236, 0.278, 0.255